## Computed electron affinities of radicals (gas phase, 298.15 K, ±1.8 kJ/mol)

radical: anion | electron affinity (kJ/mol)
CC(=O)[CH]C=CS: CC(=O)[CH-]C=CS | 189
CC(=O)CC=C[S]: CC(=O)CC=C[S-] | 249